## Bond dissociation enthalpies of COC1Cc2conc21 (calculated, gas phase, 298.15 K, ±0.02 eV)

bond: radicals formed | bond dissociation enthalpy (eV)
C-O: [CH3] + [O]C1Cc2conc21 | 3.685
C-O: C[O] + [CH]1Cc2conc21 | 3.572
C-H: [CH2]OC1Cc2conc21 + [H] | 4.240
C-H: CO[C]1Cc2conc21 + [H] | 3.846
C-H: COC1[CH]c2conc21 + [H] | 4.097
C-H: COC1Cc2[c]onc21 + [H] | 5.105